Conformers of C#CCC(=O)O/N=C\C, calculated (gas phase, atoms numbered as in the SMILES, hydrogens last, ±0.1 kcal/mol)

| conformer | shape | relative energy (kcal/mol) |
| --- | --- | --- |
| 1 | C2-C3-C4-O5 0°; C3-C4-O6-N7 0°; C4-O6-N7-C8 180° | 0.00 |
| 2 | C2-C3-C4-O5 -108°; C3-C4-O6-N7 7°; C4-O6-N7-C8 -172° | 0.23 |
| 3 | C2-C3-C4-O5 109°; C3-C4-O6-N7 -6°; C4-O6-N7-C8 175° | 0.25 |
| 4 | C2-C3-C4-O5 0°; C3-C4-O6-N7 -180°; C4-O6-N7-C8 -180° | 0.79 |

16
C#CCC(=O)O/N=C\C conformer 1, 0.00 kcal/mol
C -2.399 2.592 2.495
C -1.817 1.958 1.655
C -1.133 1.209 0.610
C -0.166 0.192 1.181
O 0.037 -0.007 2.339
O 0.534 -0.565 0.278
N 0.230 -0.270 -1.073
C 0.914 -1.006 -1.859
C 1.915 -2.054 -1.520
H -2.904 3.147 3.246
H -1.846 0.690 -0.029
H -0.583 1.877 -0.052
H 0.700 -0.799 -2.901
H 1.623 -2.996 -1.983
H 2.882 -1.777 -1.939
H 2.013 -2.190 -0.450

16
C#CCC(=O)O/N=C\C conformer 2, 0.23 kcal/mol
C 1.407 0.316 -2.741
C 1.648 0.615 -1.600
C 1.926 1.018 -0.224
C 0.677 1.538 0.461
O 0.490 2.688 0.729
O -0.304 0.643 0.774
N 0.063 -0.706 0.534
C -0.944 -1.473 0.688
C -2.343 -1.105 1.042
H 1.195 0.049 -3.746
H 2.330 0.175 0.331
H 2.637 1.841 -0.211
H -0.690 -2.515 0.537
H -2.536 -0.053 0.863
H -2.519 -1.315 2.098
H -3.038 -1.714 0.467

16
C#CCC(=O)O/N=C\C conformer 3, 0.25 kcal/mol
C -1.432 -2.432 -1.381
C -1.719 -1.311 -1.049
C -2.077 0.057 -0.685
C -0.962 1.034 -1.008
O -1.013 1.837 -1.893
O 0.172 0.990 -0.253
N 0.092 0.090 0.840
C 1.216 0.013 1.437
C 2.495 0.703 1.114
H -1.185 -3.422 -1.672
H -2.314 0.104 0.375
H -2.934 0.386 -1.266
H 1.181 -0.658 2.287
H 2.778 1.349 1.945
H 3.286 -0.037 0.997
H 2.416 1.297 0.211

16
C#CCC(=O)O/N=C\C conformer 4, 0.79 kcal/mol
C -1.170 0.904 -4.118
C -0.810 0.415 -3.080
C -0.372 -0.186 -1.829
C -0.370 0.796 -0.671
O -0.684 1.941 -0.702
O 0.064 0.109 0.431
N 0.107 0.932 1.588
C 0.520 0.260 2.591
C 0.925 -1.172 2.670
H -1.489 1.348 -5.027
H 0.636 -0.591 -1.928
H -1.016 -1.023 -1.558
H 0.563 0.863 3.491
H 1.959 -1.238 3.008
H 0.312 -1.680 3.414
H 0.825 -1.677 1.717